**Electron affinities of radicals, calculated (gas phase, 298.15 K, ±1.9 kJ/mol)**

| radical | anion | electron affinity (kJ/mol) |
| --- | --- | --- |
| O=C(OCO)[C](O)Cl | O=C(OCO)[C-](O)Cl | 176.0 |
| O=C(OCO)[C](O)F | O=C(OCO)[C-](O)F | 160.5 |
| [O]C(F)C(=O)OCO | O=C(OCO)C([O-])F | 373.8 |